Reaction energies, calculated (gas phase, 298.15 K, machine-learned potential, ±0.6 kcal/mol)

reaction,ΔH (kcal/mol),Gibbs energy of reaction (kcal/mol)
CC(=O)NC(C)CCCc1ccccc1 + ClCl ⇌ CC(=O)NC(C)CCCc1ccc(Cl)cc1 + Cl,-28.9,-28.5
CC(=O)NC(C)CCCc1ccccc1 + ClCl ⇌ CC(=O)NC(C)(Cl)CCCc1ccccc1 + Cl,-30.3,-29.1
CC(=O)NC(C)CCCl + C ⇌ CCC(C)NC(C)=O + CCl,4.8,2.8
CC(=O)NC(C)CCCl + O ⇌ CC(=O)NC(C)CCO + Cl,1.9,3.2
CC(=O)NC(C)CCF + C ⇌ CCC(C)NC(C)=O + CF,6.3,4.7
CC(=O)NC(C)CCF + O ⇌ CC(=O)O + CC(N)CCF,5.5,4.1
CC(=O)NC(C)CCS + C ⇌ CCCS + CCNC(C)=O,5.3,2.1
CC(=O)NC(C)CCS + ClCl ⇌ CC(=O)NC(C)CC(S)Cl + Cl,-28.8,-28.2